Heats of reaction, calculated (gas phase, 298.15 K, from a machine-learned potential, ±0.7 kcal/mol)

reaction: type; reaction enthalpy (kcal/mol)
- C#CC(=O)CCC(=O)O + hydroxylamine (NO) = C#CC(CCC(=O)O)=NO + water (O): oxime formation; -12.0
- CC(=O)Oc1cc(CN)n[nH]1 + chlorine (ClCl) = CC(=O)Oc1cc(C(N)Cl)n[nH]1 + hydrogen chloride (Cl): chlorination of a saturated carbon; -34.1
- O=C(CC(F)F)SCCCl + chlorine (ClCl) = O=C(CC(F)F)SCC(Cl)Cl + hydrogen chloride (Cl): chlorination of a saturated carbon; -26.3
- CN(C)C1=CCC1 + hydrogen bromide (Br) = CN(C)C1CCC1Br: addition of hydrogen bromide to the C=C bond; -14.9